Calculated conformers (gas phase, atoms numbered as in the SMILES, hydrogens last, from a machine-learned potential, ±0.1 kcal/mol)

CC(C)[C@@H]1CNCSC[C@H]1CO:

| conformer | shape | relative energy (kcal/mol) |
| --- | --- | --- |
| 1 | C1-C2-C4-C5 -165°; C9-C10-C11-O12 65°; C10-C11-O12-H31 177° | 0.00 |
| 2 | C1-C2-C4-C5 -52°; C9-C10-C11-O12 63°; C10-C11-O12-H31 -72° | 0.33 |
| 3 | C1-C2-C4-C5 49°; C9-C10-C11-O12 -66°; C10-C11-O12-H31 169° | 0.68 |
| 4 | C1-C2-C4-C5 62°; C9-C10-C11-O12 -60°; C10-C11-O12-H31 -176° | 1.74 |
| 5 | C1-C2-C4-C5 -143°; C9-C10-C11-O12 76°; C10-C11-O12-H31 -42° | 2.23 |

CC(C)[C@@H]1CNc2cn(CO)cc21:

| conformer | shape | relative energy (kcal/mol) |
| --- | --- | --- |
| 1 | C1-C2-C4-C5 -176°; C8-N9-C10-O11 73°; N9-C10-O11-H28 57° | 0.00 |
| 2 | C1-C2-C4-C5 60°; C8-N9-C10-O11 -70°; N9-C10-O11-H28 -55° | 0.13 |
| 3 | C1-C2-C4-C5 170°; C8-N9-C10-O11 74°; N9-C10-O11-H28 56° | 0.69 |
| 4 | C1-C2-C4-C5 -71°; C8-N9-C10-O11 -92°; N9-C10-O11-H28 56° | 0.92 |
| 5 | C1-C2-C4-C5 -169°; C8-N9-C10-O11 90°; N9-C10-O11-H28 -55° | 1.28 |

CC(C)[C@@H]1CNc2csnc2[C@@H](C)[C@H]1[N+](=O)[O-]:

| conformer | shape | relative energy (kcal/mol) |
| --- | --- | --- |
| 1 | C1-C2-C4-C5 -66°; C12-C14-N15-O16 77° | 0.00 |
| 2 | C1-C2-C4-C5 -74°; C12-C14-N15-O16 85° | 0.55 |
| 3 | C1-C2-C4-C5 -75°; C12-C14-N15-O16 74° | 1.10 |
| 4 | C1-C2-C4-C5 160°; C12-C14-N15-O16 93° | 1.53 |
| 5 | C1-C2-C4-C5 76°; C12-C14-N15-O16 72° | 2.08 |

CC(C)[C@@H]1CNc2csnc2[C@H](C)[C@@H]1[N+](=O)[O-]:

| conformer | shape | relative energy (kcal/mol) |
| --- | --- | --- |
| 1 | C1-C2-C4-C5 -54°; C12-C14-N15-O16 109° | 0.00 |
| 2 | C1-C2-C4-C5 57°; C12-C14-N15-O16 -68° | 0.27 |
| 3 | C1-C2-C4-C5 44°; C12-C14-N15-O16 118° | 0.34 |
| 4 | C1-C2-C4-C5 -22°; C12-C14-N15-O16 148° | 4.93 |

CC(C)[C@@H]1CNc2csnc2[C@H](C)[C@H]1[N+](=O)[O-]:

| conformer | shape | relative energy (kcal/mol) |
| --- | --- | --- |
| 1 | C1-C2-C4-C5 60°; C12-C14-N15-O16 64° | 0.00 |
| 2 | C1-C2-C4-C5 52°; C12-C14-N15-O16 69° | 1.38 |
| 3 | C1-C2-C4-C5 -41°; C12-C14-N15-O16 58° | 1.56 |
| 4 | C1-C2-C4-C5 -153°; C12-C14-N15-O16 64° | 1.69 |

CC(C)[C@@H]1CNc2nn[nH]c2[C@@H]1CNc1ccc2snnc2c1:

| conformer | shape | relative energy (kcal/mol) |
| --- | --- | --- |
| 1 | C1-C2-C4-C5 -55°; C11-C12-C13-N14 53°; C12-C13-N14-C15 90°; C13-N14-C15-C16 167° | 0.00 |
| 2 | C1-C2-C4-C5 -52°; C11-C12-C13-N14 -57°; C12-C13-N14-C15 177°; C13-N14-C15-C16 -166° | 0.49 |
| 3 | C1-C2-C4-C5 -177°; C11-C12-C13-N14 47°; C12-C13-N14-C15 172°; C13-N14-C15-C16 168° | 0.57 |
| 4 | C1-C2-C4-C5 -56°; C11-C12-C13-N14 65°; C12-C13-N14-C15 -180°; C13-N14-C15-C16 -164° | 0.70 |
| 5 | C1-C2-C4-C5 180°; C11-C12-C13-N14 54°; C12-C13-N14-C15 91°; C13-N14-C15-C16 165° | 1.53 |